Isomers (calculated, isolated molecules, 298.15 K)

C6H10ClO2P (±0.009 eV)

isomer: ΔH relative to the lowest isomer listed (eV)
CP(C)CC(=O)/C=C(/O)Cl: 0.543
CP(C)CC(=O)/C=C(\O)Cl: 0.000

C8H13N5O2S3 (±0.012 eV)

O=S(=O)(N[C@H]1C[C@@H]2SCCCN[C@@H]12)c1nnsn1: 0.172
O=S(=O)(N[C@H]1C[C@H]2SCCCN[C@H]21)c1nnsn1: 0.090
O=S(=O)(N[C@H]1C[C@H]2SCCCN[C@@H]21)c1nnsn1: 0.059
O=S(=O)(N[C@H]1C[C@@H]2SCCCN[C@H]12)c1nnsn1: 0.000

C9H14BBrN2O4 (±0.012 eV)

N#C[C@H](N)[C@H]1CC[C@H](B(O)OC(=O)O)C[C@H]1Br: 0.046
N#C[C@H](N)[C@H]1CC[C@H](B(O)OC(=O)O)C[C@@H]1Br: 0.040
N#C[C@H](N)[C@@H]1CC[C@H](B(O)OC(=O)O)C[C@@H]1Br: 0.009
N#C[C@H](N)[C@H]1CC[C@@H](B(O)OC(=O)O)C[C@@H]1Br: 0.000

C10H9F4NO3 (±0.03 eV)

O=C(OC(F)F)c1cc(C(F)F)ncc1CCO: 0.194
CN(CC(=O)O)c1cc(F)cc(OC(F)(F)F)c1: 0.000

C12H22N8O2S (±0.014 eV)

CN(C)[C@H](NC(=O)Nc1nnno1)[C@@H]1SCN[C@H]2CCCN[C@H]12: 0.462
CN(C)[C@H](NC(=O)Nc1nnno1)[C@H]1SCN[C@@H]2CCCN[C@@H]12: 0.442
CN(C)[C@H](NC(=O)Nc1nnno1)[C@H]1SCN[C@H]2CCCN[C@H]12: 0.194
CN(C)[C@H](NC(=O)Nc1nnno1)[C@H]1SCN[C@@H]2CCCN[C@H]12: 0.000

C11H10F3NO2 (±0.012 eV)

CC(=O)O/C=N/Cc1ccc(C(F)(F)F)cc1: 0.015
CC(=O)O/C=N\Cc1ccc(C(F)(F)F)cc1: 0.000

C6H6N2O (±0.008 eV)

C=C/C=C(/C#N)C(N)=O: 0.101
C=C/C=C(\C#N)C(N)=O: 0.000

C4H4BrF3O (±0.008 eV)

FC(F)(F)O/C=C/CBr: 0.014
FC(F)(F)O/C=C\CBr: 0.000